## Conformers (calculated, isolated molecules, atoms numbered as in the SMILES, hydrogens last, ±0.4 kJ/mol)

### CS/C=C/C=C/c1ccc(F)cc1

| conformer | shape | energy above the lowest (kJ/mol) |
| --- | --- | --- |
| 1 | C1-S2-C3-C4 152°; C3-C4-C5-C6 -180°; C5-C6-C7-C8 176° | 0.0 |
| 2 | C1-S2-C3-C4 159°; C3-C4-C5-C6 -178°; C5-C6-C7-C8 -167° | 0.3 |
| 3 | C1-S2-C3-C4 -147°; C3-C4-C5-C6 31°; C5-C6-C7-C8 -166° | 11.5 |
| 4 | C1-S2-C3-C4 -164°; C3-C4-C5-C6 -29°; C5-C6-C7-C8 167° | 14.9 |

### CS/C=C/C=C\c1ccc(F)cc1

| conformer | shape | energy above the lowest (kJ/mol) |
| --- | --- | --- |
| 1 | C1-S2-C3-C4 0°; C3-C4-C5-C6 176°; C5-C6-C7-C8 141° | 0.0 |
| 2 | C1-S2-C3-C4 -155°; C3-C4-C5-C6 175°; C5-C6-C7-C8 144° | 7.6 |
| 3 | C1-S2-C3-C4 167°; C3-C4-C5-C6 -174°; C5-C6-C7-C8 -144° | 7.9 |
| 4 | C1-S2-C3-C4 179°; C3-C4-C5-C6 -180°; C5-C6-C7-C8 -88° | 15.4 |
| 5 | C1-S2-C3-C4 -166°; C3-C4-C5-C6 -36°; C5-C6-C7-C8 -47° | 22.8 |